# Conformers, calculated (gas phase, atoms numbered as in the SMILES, hydrogens last, ±0.004 eV)

## FC(F)Cc1cccc(C2CC2)c1

conformer: shape, energy above the lowest (eV)
- 1: F1-C2-C4-C5 -67°; C2-C4-C5-C6 -98°; C8-C9-C10-C11 142°, 0.000
- 2: F1-C2-C4-C5 176°; C2-C4-C5-C6 -97°; C8-C9-C10-C11 -36°, 0.005
- 3: F1-C2-C4-C5 176°; C2-C4-C5-C6 78°; C8-C9-C10-C11 143°, 0.011
- 4: F1-C2-C4-C5 67°; C2-C4-C5-C6 94°; C8-C9-C10-C11 -127°, 0.045
- 5: F1-C2-C4-C5 67°; C2-C4-C5-C6 -78°; C8-C9-C10-C11 -125°, 0.052

## FCCc1cccc(-c2ccc(Cl)cc2)c1

- 1: F1-C2-C3-C4 -180°; C2-C3-C4-C5 -85°; C7-C8-C9-C10 -141°, 0.000
- 2: F1-C2-C3-C4 -180°; C2-C3-C4-C5 -96°; C7-C8-C9-C10 38°, 0.001
- 3: F1-C2-C3-C4 -180°; C2-C3-C4-C5 87°; C7-C8-C9-C10 38°, 0.002
- 4: F1-C2-C3-C4 -67°; C2-C3-C4-C5 75°; C7-C8-C9-C10 141°, 0.016
- 5: F1-C2-C3-C4 -67°; C2-C3-C4-C5 79°; C7-C8-C9-C10 38°, 0.017

## FCCc1cccc(-c2ccccc2)c1

- 1: F1-C2-C3-C4 180°; C2-C3-C4-C5 86°; C7-C8-C9-C10 -40°, 0.000
- 2: F1-C2-C3-C4 -179°; C2-C3-C4-C5 -90°; C7-C8-C9-C10 -39°, 0.001
- 3: F1-C2-C3-C4 -180°; C2-C3-C4-C5 85°; C7-C8-C9-C10 38°, 0.002
- 4: F1-C2-C3-C4 -68°; C2-C3-C4-C5 76°; C7-C8-C9-C10 -38°, 0.019

## FCCc1cccc(C(F)F)c1

- 1: F1-C2-C3-C4 -180°; C2-C3-C4-C5 90°; C7-C8-C9-F10 -150°, 0.000
- 2: F1-C2-C3-C4 -65°; C2-C3-C4-C5 82°; C7-C8-C9-F10 -154°, 0.008
- 3: F1-C2-C3-C4 64°; C2-C3-C4-C5 93°; C7-C8-C9-F10 26°, 0.008

## FCCc1cccc(Cl)c1

- 1: F1-C2-C3-C4 -179°; C2-C3-C4-C5 88°, 0.000
- 2: F1-C2-C3-C4 65°; C2-C3-C4-C5 96°, 0.013

## FCc1cccc(CC2CC2)c1

- 1: F1-C2-C3-C4 -179°; C6-C7-C8-C9 97°; C7-C8-C9-C10 -155°, 0.000
- 2: F1-C2-C3-C4 -174°; C6-C7-C8-C9 92°; C7-C8-C9-C10 88°, 0.000
- 3: F1-C2-C3-C4 179°; C6-C7-C8-C9 88°; C7-C8-C9-C10 -156°, 0.001
- 4: F1-C2-C3-C4 14°; C6-C7-C8-C9 -75°; C7-C8-C9-C10 -153°, 0.005
- 5: F1-C2-C3-C4 2°; C6-C7-C8-C9 89°; C7-C8-C9-C10 -159°, 0.005